Enthalpies of isomers of C5H9NO2, computed (gas phase, 298.15 K, ±0.008 eV):

| isomer | relative enthalpy (eV) |
| --- | --- |
| CC(=O)[C@H]1N[C@@H]1CO | 0.000 |
| CC(=O)[C@H]1N[C@H]1CO | 0.155 |